Computed bond strengths (gas phase, 298.15 K, machine-learned potential, ±0.5 kcal/mol)

CS(=O)(=O)CS(=O)(=O)NCN

| bond | radicals formed | bond dissociation enthalpy (kcal/mol) |
| --- | --- | --- |
| C-S | [CH3] + NCNS(=O)(=O)C[S](=O)=O | 75.4 |
| C-S | C[S](=O)=O + [CH2]S(=O)(=O)NCN | 74.6 |
| C-S | [CH2]S(C)(=O)=O + NCN[S](=O)=O | 76.1 |
| N-S | CS(=O)(=O)C[S](=O)=O + [NH]CN | 81.0 |
| C-N | CS(=O)(=O)CS([NH])(=O)=O + [CH2]N | 90.5 |
| C-N | [CH2]NS(=O)(=O)CS(C)(=O)=O + [NH2] | 86.1 |
| C-H | [CH2]S(=O)(=O)CS(=O)(=O)NCN + [H] | 104.8 |
| C-H | CS(=O)(=O)[CH]S(=O)(=O)NCN + [H] | 102.7 |
| N-H | CS(=O)(=O)CS(=O)(=O)[N]CN + [H] | 106.8 |
| C-H | CS(=O)(=O)CS(=O)(=O)N[CH]N + [H] | 92.1 |
| N-H | CS(=O)(=O)CS(=O)(=O)NC[NH] + [H] | 103.7 |

CC(=O)c1nc2ccc(Cl)cc2[nH]1

| bond | radicals formed | bond dissociation enthalpy (kcal/mol) |
| --- | --- | --- |
| C-C | [CH3] + O=[C]c1nc2ccc(Cl)cc2[nH]1 | 91.3 |
| C-C | C[C]=O + Clc1ccc2n[c][nH]c2c1 | 105.1 |
| C-Cl | CC(=O)c1nc2cc[c]cc2[nH]1 + [Cl] | 96.8 |
| C-H | [CH2]C(=O)c1nc2ccc(Cl)cc2[nH]1 + [H] | 95.4 |
| C-H | CC(=O)c1nc2[c]cc(Cl)cc2[nH]1 + [H] | 115.0 |
| C-H | CC(=O)c1nc2c[c]c(Cl)cc2[nH]1 + [H] | 114.9 |
| C-H | CC(=O)c1nc2ccc(Cl)[c]c2[nH]1 + [H] | 115.6 |
| N-H | CC(=O)C1=Nc2ccc(Cl)cc2[N]1 + [H] | 105.1 |

COc1cc(NC(C)=O)ccn1

| bond | radicals formed | bond dissociation enthalpy (kcal/mol) |
| --- | --- | --- |
| C-O | [CH3] + CC(=O)Nc1ccnc([O])c1 | 73.7 |
| C-O | C[O] + CC(=O)Nc1c[c]ncc1 | 104.6 |
| C-N | COc1c[c]ccn1 + CC([NH])=O | 110.5 |
| C-N | COc1cc([NH])ccn1 + C[C]=O | 87.2 |
| C-C | COc1cc(N[C]=O)ccn1 + [CH3] | 88.3 |
| C-H | [CH2]Oc1cc(NC(C)=O)ccn1 + [H] | 98.4 |
| C-H | COc1[c]c(NC(C)=O)ccn1 + [H] | 115.1 |
| N-H | COc1cc([N]C(C)=O)ccn1 + [H] | 101.1 |
| C-H | [CH2]C(=O)Nc1ccnc(OC)c1 + [H] | 98.0 |
| C-H | COc1cc(NC(C)=O)[c]cn1 + [H] | 114.8 |
| C-H | COc1cc(NC(C)=O)c[c]n1 + [H] | 108.1 |

C1CCC2CCNCSC23CCSC3NC1

| bond | radicals formed | bond dissociation enthalpy (kcal/mol) |
| --- | --- | --- |
| C-H | [CH]1CCC2CCNCSC23CCSC3NC1 + [H] | 96.6 |
| C-H | [CH]1CCNC2SCCC23SCNCCC3C1 + [H] | 96.4 |
| C-H | [CH]1CCCNC2SCCC23SCNCCC13 + [H] | 95.7 |
| C-H | C1CC[C]2CCNCSC23CCSC3NC1 + [H] | 91.8 |
| C-H | [CH]1CNCSC23CCSC2NCCCCC13 + [H] | 94.9 |
| C-H | [CH]1CC2CCCCNC3SCCC23SCN1 + [H] | 88.4 |
| N-H | C1CCC2CC[N]CSC23CCSC3NC1 + [H] | 93.1 |
| C-H | [CH]1NCCC2CCCCNC3SCCC23S1 + [H] | 83.6 |
| C-H | [CH]1CSC2NCCCCC3CCNCSC132 + [H] | 98.2 |
| C-H | [CH]1CC23SCNCCC2CCCCNC3S1 + [H] | 92.4 |
| C-H | C1CCC2CCNCSC23CCS[C]3NC1 + [H] | 85.9 |
| N-H | C1CCC2CCNCSC23CCSC3[N]C1 + [H] | 93.6 |
| C-H | [CH]1CCCC2CCNCSC23CCSC3N1 + [H] | 90.6 |

C=C(O)CC(F)F

| bond | radicals formed | bond dissociation enthalpy (kcal/mol) |
| --- | --- | --- |
| C-O | C=[C]CC(F)F + [OH] | 110.3 |
| C-C | C=[C]O + [CH2]C(F)F | 103.7 |
| C-C | [CH2]C(=C)O + F[CH]F | 83.3 |
| C-F | C=C(O)C[CH]F + [F] | 121.7 |
| C-H | [CH]=C(O)CC(F)F + [H] | 113.8 |
| O-H | C=C([O])CC(F)F + [H] | 85.5 |
| C-H | C=C(O)[CH]C(F)F + [H] | 90.2 |
| C-H | C=C(O)C[C](F)F + [H] | 102.4 |

CC(CCl)CCN

| bond | radicals formed | bond dissociation enthalpy (kcal/mol) |
| --- | --- | --- |
| C-C | [CH3] + NCC[CH]CCl | 87.7 |
| C-C | C[CH]CCN + [CH2]Cl | 87.9 |
| C-Cl | [CH2]C(C)CCN + [Cl] | 86.5 |
| C-C | C[CH]CCl + [CH2]CN | 87.6 |
| C-C | [CH2]C(C)CCl + [CH2]N | 82.8 |
| C-N | [CH2]CC(C)CCl + [NH2] | 85.8 |
| C-H | [CH2]C(CCl)CCN + [H] | 102.1 |
| C-H | C[C](CCl)CCN + [H] | 95.2 |
| C-H | CC([CH]Cl)CCN + [H] | 98.0 |
| C-H | CC([CH]CN)CCl + [H] | 99.4 |
| C-H | CC(CCl)C[CH]N + [H] | 91.8 |
| N-H | CC(CCl)CC[NH] + [H] | 99.6 |

CCOC(=O)c1cccc(N)c1

| bond | radicals formed | bond dissociation enthalpy (kcal/mol) |
| --- | --- | --- |
| C-C | [CH3] + [CH2]OC(=O)c1cccc(N)c1 | 90.0 |
| C-O | [CH2]C + Nc1cccc(C([O])=O)c1 | 89.2 |
| C-O | CC[O] + Nc1cccc([C]=O)c1 | 100.4 |
| C-C | CCO[C]=O + Nc1c[c]ccc1 | 107.4 |
| C-N | CCOC(=O)c1c[c]ccc1 + [NH2] | 104.5 |
| C-H | [CH2]COC(=O)c1cccc(N)c1 + [H] | 103.0 |
| C-H | C[CH]OC(=O)c1cccc(N)c1 + [H] | 97.5 |
| C-H | CCOC(=O)c1[c]ccc(N)c1 + [H] | 114.6 |
| C-H | CCOC(=O)c1c[c]cc(N)c1 + [H] | 112.7 |
| C-H | CCOC(=O)c1cc[c]c(N)c1 + [H] | 113.2 |
| N-H | CCOC(=O)c1cccc([NH])c1 + [H] | 91.8 |
| C-H | CCOC(=O)c1[c]c(N)ccc1 + [H] | 114.4 |

N#Cc1ccc(N2CCN=N2)cc1

| bond | radicals formed | bond dissociation enthalpy (kcal/mol) |
| --- | --- | --- |
| C-C | [C]#N + [c]1ccc(N2CCN=N2)cc1 | 135.3 |
| C-N | N#Cc1cc[c]cc1 + C1CN=N[N]1 | 94.9 |
| C-H | N#Cc1[c]cc(N2CCN=N2)cc1 + [H] | 114.4 |
| C-H | N#Cc1c[c]c(N2CCN=N2)cc1 + [H] | 113.5 |
| C-H | N#Cc1ccc(N2[CH]CN=N2)cc1 + [H] | 90.3 |
| C-H | N#Cc1ccc(N2C[CH]N=N2)cc1 + [H] | 80.6 |